Geometry and vibrations, calculated (isolated molecules, Å, at the energy minimum)

COc1ccc(/N=C/C=C/S(C)(=O)=O)cc1, C11H13NO3S:

29
COc1ccc(/N=C/C=C/S(C)(=O)=O)cc1
C -0.7681 -0.1697 -6.0245
O -0.0081 0.6110 -5.1218
C -0.2655 0.4477 -3.7992
C 0.4946 1.2379 -2.9327
C 0.3168 1.1426 -1.5657
C -0.6308 0.2579 -1.0338
N -0.8745 0.1050 0.3449
C 0.0964 0.2497 1.1643
C -0.1400 0.1243 2.5935
C 0.8417 0.2629 3.4906
S 0.5033 0.1739 5.2098
C 1.3150 -1.3143 5.7039
O 1.1817 1.2700 5.8356
O -0.9058 -0.0111 5.3870
C -1.4107 -0.4932 -1.9056
C -1.2248 -0.4197 -3.2829
H -0.6118 -1.2356 -5.8509
H -0.4144 0.0913 -7.0158
H -1.8318 0.0591 -5.9450
H 1.2092 1.9283 -3.3570
H 0.8895 1.7839 -0.9099
H 1.1213 0.4461 0.8378
H -1.1522 -0.0789 2.9194
H 1.8678 0.4894 3.2301
H 0.8562 -2.1560 5.1940
H 1.1665 -1.3890 6.7792
H 2.3743 -1.2355 5.4761
H -2.1612 -1.1501 -1.4897
H -1.8349 -1.0278 -3.9318

Vibrational wavenumbers, cm⁻¹: 26, 35, 42, 70, 97, 122, 160, 180, 203, 211, 235, 264, 276, 313, 335, 344, 413, 423, 433, 475, 505, 512, 542, 543, 601, 649, 731, 759, 768, 806, 821, 838, 849, 872, 953, 972, 974, 983, 985, 1010, 1026, 1081, 1127, 1160, 1174, 1182, 1183, 1213, 1218, 1250, 1288, 1295, 1329, 1332, 1352, 1378, 1383, 1453, 1461, 1462, 1480, 1507, 1517, 1545, 1623, 1637, 1651, 1677, 3024, 3047, 3060, 3093, 3162, 3164, 3177, 3184, 3188, 3195, 3201, 3208, 3225
Zero-point energy: 594 kJ/mol
Entropy at 298.15 K (vibrations below 60 cm^-1 counted as 60): 533.2 J/(mol K)
Rotational constants (GHz): 2.197, 0.123, 0.120

COc1ccc(/N=C\C=C/S(C)(=O)=O)cc1, C11H13NO3S:

29
COc1ccc(/N=C\C=C/S(C)(=O)=O)cc1
C -4.0093 3.1646 1.1868
O -2.8309 3.1507 1.9687
C -1.9821 2.1062 1.7809
C -0.8369 2.1037 2.5840
C 0.0785 1.0748 2.4886
C -0.1026 0.0473 1.5551
N 0.8358 -1.0019 1.5217
C 1.3417 -1.3861 0.4088
C 1.1887 -0.6850 -0.8733
C 1.5059 -1.1331 -2.0958
S 2.0067 -2.7698 -2.5063
C 3.7570 -2.6212 -2.6897
O 1.4515 -3.0514 -3.7958
O 1.7542 -3.6448 -1.4000
C -1.2493 0.0491 0.7674
C -2.1942 1.0696 0.8789
H -3.7755 3.2206 0.1222
H -4.5557 4.0526 1.4848
H -4.6195 2.2805 1.3780
H -0.6992 2.9104 3.2892
H 0.9506 1.0534 3.1265
H 1.9820 -2.2580 0.4353
H 0.8230 0.3332 -0.8053
H 1.4133 -0.4988 -2.9674
H 4.1053 -3.6013 -3.0087
H 4.1936 -2.3519 -1.7322
H 3.9745 -1.8772 -3.4510
H -1.4262 -0.7698 0.0831
H -3.0809 1.0338 0.2657

Vibrational wavenumbers, cm⁻¹: 16, 23, 40, 61, 103, 117, 158, 196, 212, 238, 256, 263, 289, 330, 346, 373, 395, 426, 475, 483, 512, 524, 576, 590, 644, 690, 717, 740, 746, 761, 815, 823, 840, 856, 942, 961, 974, 977, 979, 1004, 1027, 1073, 1081, 1123, 1178, 1183, 1186, 1213, 1220, 1231, 1281, 1328, 1335, 1351, 1370, 1378, 1429, 1450, 1459, 1462, 1479, 1507, 1517, 1543, 1622, 1624, 1652, 1664, 3022, 3059, 3090, 3160, 3161, 3165, 3175, 3185, 3186, 3191, 3196, 3211, 3222
Zero-point energy: 595 kJ/mol
Entropy at 298.15 K (vibrations below 60 cm^-1 counted as 60): 528.9 J/(mol K)
Rotational constants (GHz): 1.299, 0.173, 0.161

COc1ccc(/N=C\C=C\[S@](C)=O)cc1, C11H13NO2S:

28
COc1ccc(/N=C\C=C\[S@](C)=O)cc1
C -2.6694 2.0530 3.3984
O -2.1827 0.7349 3.5555
C -1.8231 0.0749 2.4220
C -1.3202 -1.2161 2.6050
C -0.9379 -1.9749 1.5163
C -1.0098 -1.4487 0.2221
N -0.6373 -2.2803 -0.8553
C 0.1740 -1.8617 -1.7516
C 0.9088 -0.5970 -1.7816
C 1.6758 -0.2710 -2.8264
S 2.5104 1.2931 -2.8468
C 4.1766 0.6118 -2.8698
O 2.3160 1.9147 -1.5197
C -1.5293 -0.1713 0.0453
C -1.9407 0.5929 1.1372
H -2.8802 2.4153 4.3989
H -1.9229 2.6948 2.9277
H -3.5857 2.0681 2.8058
H -1.2507 -1.6064 3.6101
H -0.5693 -2.9820 1.6503
H 0.3709 -2.5433 -2.5767
H 0.8594 0.0836 -0.9405
H 1.7649 -0.8775 -3.7210
H 4.3088 0.0060 -3.7646
H 4.8587 1.4580 -2.8854
H 4.3154 0.0215 -1.9670
H -1.6360 0.2291 -0.9537
H -2.3442 1.5784 0.9654

Vibrational wavenumbers, cm⁻¹: 29, 35, 40, 82, 98, 121, 171, 186, 228, 235, 266, 268, 301, 320, 351, 385, 421, 429, 477, 520, 530, 569, 638, 658, 690, 723, 752, 780, 809, 820, 839, 857, 941, 952, 963, 975, 976, 1008, 1028, 1082, 1111, 1123, 1136, 1183, 1186, 1201, 1213, 1219, 1281, 1300, 1328, 1330, 1333, 1417, 1450, 1453, 1472, 1479, 1506, 1518, 1544, 1624, 1628, 1656, 1667, 3021, 3044, 3089, 3107, 3152, 3158, 3161, 3163, 3185, 3188, 3195, 3210, 3222
Zero-point energy: 579 kJ/mol
Entropy at 298.15 K (vibrations below 60 cm^-1 counted as 60): 518.3 J/(mol K)
Rotational constants (GHz): 0.925, 0.236, 0.202

COc1ccc(/N=C/C=C/c2ccccc2)cc1, C16H15NO:

33
COc1ccc(/N=C/C=C/c2ccccc2)cc1
C 4.7317 3.7938 3.6176
O 4.1766 2.4967 3.7042
C 3.3727 2.1037 2.6792
C 3.0604 2.8917 1.5747
C 2.2395 2.3778 0.5745
C 1.6962 1.1015 0.6728
N 0.8726 0.6549 -0.3789
C -0.1130 -0.1138 -0.0982
C -0.9623 -0.6467 -1.1412
C -1.9954 -1.4614 -0.8615
C -2.9130 -2.0728 -1.8210
C -3.9481 -2.8813 -1.3419
C -4.8474 -3.4855 -2.2124
C -4.7244 -3.2907 -3.5824
C -3.6963 -2.4885 -4.0740
C -2.8000 -1.8862 -3.2048
C 2.0326 0.3129 1.7809
C 2.8626 0.8075 2.7707
H 3.9519 4.5574 3.6067
H 5.3531 3.8987 2.7266
H 5.3461 3.9164 4.5032
H 3.4529 3.8915 1.4727
H 2.0029 2.9737 -0.2955
H -0.3597 -0.3887 0.9327
H -0.7112 -0.3560 -2.1528
H -2.1823 -1.7035 0.1807
H -4.0459 -3.0343 -0.2748
H -5.6407 -4.1065 -1.8211
H -5.4216 -3.7572 -4.2636
H -3.5945 -2.3335 -5.1387
H -2.0076 -1.2688 -3.6040
H 1.6705 -0.7039 1.8491
H 3.1410 0.2009 3.6206

Vibrational wavenumbers, cm⁻¹: 23, 28, 36, 64, 90, 113, 147, 181, 193, 231, 269, 276, 313, 331, 407, 413, 423, 430, 475, 506, 518, 544, 591, 627, 630, 652, 700, 732, 762, 770, 820, 839, 849, 852, 871, 876, 932, 950, 969, 979, 988, 1003, 1012, 1017, 1026, 1049, 1083, 1100, 1125, 1172, 1181, 1183, 1183, 1200, 1213, 1234, 1237, 1279, 1288, 1320, 1326, 1330, 1340, 1360, 1393, 1450, 1480, 1484, 1506, 1518, 1532, 1545, 1623, 1624, 1643, 1652, 1660, 1682, 3021, 3030, 3088, 3137, 3157, 3174, 3182, 3184, 3188, 3194, 3198, 3202, 3205, 3210, 3221
Zero-point energy: 705 kJ/mol
Entropy at 298.15 K (vibrations below 60 cm^-1 counted as 60): 532.3 J/(mol K)
Rotational constants (GHz): 2.344, 0.105, 0.101